## Conformers of CC(=O)[C@H]1CN[C@]2(CSc3cc(NN)ccn3)[C@@H]3CNC[C@@H]3N[C@H]12 (computed, isolated molecules, atoms numbered as in the SMILES, hydrogens last, from a machine-learned potential, ±0.4 kJ/mol)

conformer: shape | ΔE (kJ/mol)
1: C1-C2-C4-C5 158°; N6-C7-C8-S9 62°; C7-C8-S9-C10 -94°; C8-S9-C10-C11 -173°; C11-C12-N13-N14 18°; hydrogen bond N6-H···N17 2.13 Å | 0.0
2: C1-C2-C4-C5 -178°; N6-C7-C8-S9 169°; C7-C8-S9-C10 -180°; C8-S9-C10-C11 5°; C11-C12-N13-N14 163°; hydrogen bond N6-H···N20 2.23 Å | 4.2
3: C1-C2-C4-C5 -165°; N6-C7-C8-S9 68°; C7-C8-S9-C10 -83°; C8-S9-C10-C11 160°; C11-C12-N13-N14 15° | 5.0
4: C1-C2-C4-C5 -83°; N6-C7-C8-S9 59°; C7-C8-S9-C10 93°; C8-S9-C10-C11 -174°; C11-C12-N13-N14 17° | 6.2
5: C1-C2-C4-C5 176°; N6-C7-C8-S9 -69°; C7-C8-S9-C10 99°; C8-S9-C10-C11 175°; C11-C12-N13-N14 -18° | 13.1